Geometry (calculated, isolated molecules, Å, at the energy minimum)

25
C7H12BNO4
C -0.81 -0.45 -0.99
H -1.76 -0.44 -0.46
C 0.24 1.35 1.35
N 0.28 -0.58 -0.17
H 1.18 -0.39 -0.59
O -2.19 -0.19 -4.49
H -1.33 -0.18 -4.90
C -0.81 -0.38 -2.34
H -4.06 -0.24 -3.05
H 1.13 1.84 0.98
C 0.18 -0.15 1.21
H -0.69 3.15 1.94
B -2.13 -0.29 -3.12
O -3.32 -0.31 -2.44
C 2.66 -0.53 1.65
O 3.54 -0.94 2.57
C 1.25 -0.84 2.06
H 0.16 -0.38 -2.84
H 1.13 -0.58 3.11
H -0.79 -0.48 1.58
C -0.75 2.07 1.87
H -1.66 1.60 2.23
H 4.42 -0.73 2.22
O 3.00 0.00 0.62
H 1.13 -1.93 1.98
SMILES: C=C[C@H](CC(=O)O)N/C=C/B(O)O